## Enthalpies of isomers of C6H13O3PS (calculated, gas phase, 298.15 K, ±0.9 kJ/mol)

isomer: ΔH relative to the lowest isomer listed (kJ/mol)
CP(C)C/C(O)=C/S(C)(=O)=O: 0
CP(C)C/C(O)=C\S(C)(=O)=O: 25